## Bonds broken and formed (calculated, gas phase, 298.15 K, bond dissociation enthalpies in kJ/mol, ±1.9 kJ/mol)

CS(=O)C=CC(=O)O + ammonia, N -> NC(=O)O + C=CS(C)=O; broken C-C in CS(=O)C=CC(=O)O 431, N-H in ammonia, N 449; formed C-N in NC(=O)O 435, C-H in C=CS(C)=O 463; ΔH 880 - 898 = -18 kJ/mol

CS(=O)C=CCN + hydrogen bromide, Br -> CS(=O)C=CBr + methylamine, CN; broken C-C in CS(=O)C=CCN 394, Br-H in hydrogen bromide, Br 365; formed C-Br in CS(=O)C=CBr 330, C-H in methylamine, CN 388; ΔH 759 - 718 = 41 kJ/mol

CSC=CCCO + ammonia, N -> hydroxylamine, NO + CCC=CSC; broken O-C in CSC=CCCO 399, N-H in ammonia, N 449; formed O-N in hydroxylamine, NO 266, C-H in CCC=CSC 425; ΔH 848 - 691 = 157 kJ/mol

CSC=CCO + bromine, BrBr -> hydrogen bromide, Br + CSC=C(Br)CO; broken H-C in CSC=CCO 458, Br-Br in bromine, BrBr 192; formed H-Br in hydrogen bromide, Br 365, C-Br in CSC=C(Br)CO 339; ΔH 650 - 704 = -54 kJ/mol

CSC=CN(C)C + bromine, BrBr -> hydrogen bromide, Br + CN(C)C=CSCBr; broken H-C in CSC=CN(C)C 391, Br-Br in bromine, BrBr 192; formed H-Br in hydrogen bromide, Br 365, C-Br in CN(C)C=CSCBr 265; ΔH 583 - 630 = -47 kJ/mol